## Computed heats of reaction (isolated molecules, 298.15 K, machine-learned potential, ±3 kJ/mol)

reaction: ΔH (kJ/mol), ΔG (kJ/mol)
C=CC(CF)OCC=CCC(=O)O ⇌ C=CC(CF)OCC=CC + carbon dioxide (O=C=O): -30.7, -77.5
C=CC(CF)OCC=CS + bromine (BrBr) ⇌ C=CC(CF)OCC(Br)C(S)Br: -104.2, -53.0
C=CC(CN)OCC=Cc1ccc(Cl)cc1 + hydrogen ([H][H]) ⇌ C=CC(CN)OCCCc1ccc(Cl)cc1: -114.1, -77.2
C=CC(CO)OCC=CC=O ⇌ C=CC(C=O)OCC=CC=O + hydrogen ([H][H]): 89.0, 49.5
C=CC(CO)OCC=CP(C)C + hydrogen bromide (Br) ⇌ CC(Br)C(CO)OCC=CP(C)C: -73.1, -27.6
C=CC(COC)OCC=CCF + methane (C) ⇌ C=CCOCC=CCF + CCOC: 19.3, 7.3
C=CC(Cc1ccccc1)OCC=CC(C)C + hydrogen ([H][H]) ⇌ CCC(Cc1ccccc1)OCC=CC(C)C: -120.4, -86.2
C=CC(Cl)OCC=CSC + bromine (BrBr) ⇌ CSC=CCOC(Cl)C(Br)CBr: -114.6, -64.1
C=CC(Cl)OCC=Cc1ccc(C(F)(F)F)cc1 + methane (C) ⇌ ethylene (C=C) + CC(Cl)OCC=Cc1ccc(C(F)(F)F)cc1: 13.1, 8.5
C=CC(F)OCC=CCCl + methane (C) ⇌ C=CC(F)OCC=CC + chloromethane (CCl): 12.6, 5.8
C=CC(N)OCC=CC + water (O) ⇌ CC=CCOC(N)C(C)O: -62.5, -14.5
C=CC(N)OCC=C[Si](C)(C)C + bromine (BrBr) ⇌ C[Si](C)(C)C=CCOC(N)C(Br)CBr: -124.3, -70.7